# Bond dissociation enthalpies, calculated (gas phase, 298.15 K, some bonds left out, ±0.5 kcal/mol)

## OC1CCCC(F)O1

| bond | radicals formed | bond dissociation enthalpy (kcal/mol) |
| --- | --- | --- |
| C-H | O[C]1CCCC(F)O1 + [H] | 95.1 |
| C-H | OC1CCC[C](F)O1 + [H] | 98.7 |
| C-H | OC1C[CH]CC(F)O1 + [H] | 99.6 |
| C-O | [OH] + FC1CCC[CH]O1 | 100.0 |
| C-H | OC1[CH]CCC(F)O1 + [H] | 101.2 |
| O-H | [O]C1CCCC(F)O1 + [H] | 105.7 |
| C-F | OC1CCC[CH]O1 + [F] | 117.9 |

## OC1CCCC(S)O1

| bond | radicals formed | bond dissociation enthalpy (kcal/mol) |
| --- | --- | --- |
| C-S | OC1CCC[CH]O1 + [SH] | 72.7 |
| S-H | OC1CCCC([S])O1 + [H] | 87.8 |
| C-H | OC1CCC[C](S)O1 + [H] | 93.1 |
| C-H | O[C]1CCCC(S)O1 + [H] | 94.7 |
| C-H | OC1CC[CH]C(S)O1 + [H] | 99.5 |
| C-H | OC1C[CH]CC(S)O1 + [H] | 99.7 |
| C-O | [OH] + SC1CCC[CH]O1 | 99.9 |
| C-H | OC1[CH]CCC(S)O1 + [H] | 101.3 |
| O-H | [O]C1CCCC(S)O1 + [H] | 105.7 |

## OC1CCCC(c2ccccc2)O1

| bond | radicals formed | bond dissociation enthalpy (kcal/mol) |
| --- | --- | --- |
| C-H | OC1CCC[C](c2ccccc2)O1 + [H] | 86.2 |
| C-H | O[C]1CCCC(c2ccccc2)O1 + [H] | 94.4 |
| C-H | OC1C[CH]CC(c2ccccc2)O1 + [H] | 99.7 |
| C-O | [OH] + [CH]1CCCC(c2ccccc2)O1 | 99.9 |
| C-H | OC1CC[CH]C(c2ccccc2)O1 + [H] | 100.8 |
| C-C | OC1CCC[CH]O1 + [c]1ccccc1 | 101.1 |
| C-H | OC1[CH]CCC(c2ccccc2)O1 + [H] | 101.2 |
| O-H | [O]C1CCCC(c2ccccc2)O1 + [H] | 106.2 |
| C-H | OC1CCCC(c2[c]cccc2)O1 + [H] | 112.6 |
| C-H | OC1CCCC(c2c[c]ccc2)O1 + [H] | 112.6 |
| C-H | OC1CCCC(c2cc[c]cc2)O1 + [H] | 112.8 |

## OC1CCCCO1

| bond | radicals formed | bond dissociation enthalpy (kcal/mol) |
| --- | --- | --- |
| C-H | O[C]1CCCCO1 + [H] | 94.1 |
| C-H | OC1CCC[CH]O1 + [H] | 96.7 |
| C-O | [OH] + [CH]1CCCCO1 | 99.7 |
| C-H | OC1C[CH]CCO1 + [H] | 99.8 |
| C-H | OC1CC[CH]CO1 + [H] | 100.2 |
| C-H | OC1[CH]CCCO1 + [H] | 101.2 |
| O-H | [O]C1CCCCO1 + [H] | 106.0 |

## OCC1CCCC(Br)O1

| bond | radicals formed | bond dissociation enthalpy (kcal/mol) |
| --- | --- | --- |
| C-Br | OCC1CCC[CH]O1 + [Br] | 70.8 |
| C-C | [CH2]O + BrC1CCC[CH]O1 | 87.7 |
| C-O | [OH] + [CH2]C1CCCC(Br)O1 | 96.0 |
| C-H | O[CH]C1CCCC(Br)O1 + [H] | 97.1 |
| C-H | OC[C]1CCCC(Br)O1 + [H] | 97.4 |
| C-H | OCC1CCC[C](Br)O1 + [H] | 97.8 |
| C-H | OCC1C[CH]CC(Br)O1 + [H] | 99.7 |
| C-H | OCC1[CH]CCC(Br)O1 + [H] | 100.6 |
| O-H | [O]CC1CCCC(Br)O1 + [H] | 106.5 |

## OCC1CCCC(C(F)(F)F)O1

| bond | radicals formed | bond dissociation enthalpy (kcal/mol) |
| --- | --- | --- |
| C-C | [CH2]O + FC(F)(F)C1CCC[CH]O1 | 87.4 |
| C-H | O[CH]C1CCCC(C(F)(F)F)O1 + [H] | 95.5 |
| C-H | OCC1CCC[C](C(F)(F)F)O1 + [H] | 96.1 |
| C-C | OCC1CCC[CH]O1 + F[C](F)F | 96.3 |
| C-O | [OH] + [CH2]C1CCCC(C(F)(F)F)O1 | 96.6 |
| C-H | OC[C]1CCCC(C(F)(F)F)O1 + [H] | 96.9 |
| C-H | OCC1C[CH]CC(C(F)(F)F)O1 + [H] | 99.4 |
| C-H | OCC1[CH]CCC(C(F)(F)F)O1 + [H] | 100.9 |
| C-H | OCC1CC[CH]C(C(F)(F)F)O1 + [H] | 101.4 |
| O-H | [O]CC1CCCC(C(F)(F)F)O1 + [H] | 106.9 |
| C-F | OCC1CCCC([C](F)F)O1 + [F] | 127.5 |